## Calculated bond dissociation enthalpy by substituent (isolated molecules, 298.15 K, machine-learned potential, ±0.5 kcal/mol)

substituent	molecule	product	bond dissociation enthalpy (kcal/mol)
formyl	O=CC(O)C(=O)OC[N+](=O)[O-]	O=C[CH]O + O=[C]OC[N+](=O)[O-]	72.9
chloro	O=C(OC[N+](=O)[O-])C(O)Cl	O=[C]OC[N+](=O)[O-] + O[CH]Cl	89.5
methoxy	COC(O)C(=O)OC[N+](=O)[O-]	CO[CH]O + O=[C]OC[N+](=O)[O-]	91.3
benzyl	O=C(OC[N+](=O)[O-])C(O)Cc1ccccc1	O=[C]OC[N+](=O)[O-] + O[CH]Cc1ccccc1	93.3
ethyl	CCC(O)C(=O)OC[N+](=O)[O-]	CC[CH]O + O=[C]OC[N+](=O)[O-]	94.0

substituent	molecule	product	bond dissociation enthalpy (kcal/mol)
ethyl	CCc1ccnc(N)c1	CCc1[c]c(N)ncc1 + [H]	112.9
aminomethyl	NCc1ccnc(N)c1	NCc1[c]c(N)ncc1 + [H]	113.1
acetoxy	CC(=O)Oc1ccnc(N)c1	CC(=O)Oc1[c]c(N)ncc1 + [H]	113.3
formyl	Nc1cc(C=O)ccn1	Nc1[c]c(C=O)ccn1 + [H]	113.7
ethynyl	C#Cc1ccnc(N)c1	C#Cc1[c]c(N)ncc1 + [H]	114.2

substituent	molecule	product	bond dissociation enthalpy (kcal/mol)
dimethylamino	CN(C)C1CCNC1	CN(C)C1C[CH]NC1 + [H]	90.5
methylthio	CSC1CCNC1	CSC1C[CH]NC1 + [H]	91.1
methylsulfonyl	CS(=O)(=O)C1CCNC1	CS(=O)(=O)C1C[CH]NC1 + [H]	91.2
fluoro	FC1CCNC1	FC1C[CH]NC1 + [H]	91.6
carboxy	O=C(O)C1CCNC1	O=C(O)C1C[CH]NC1 + [H]	91.9